Computed enthalpies of homolysis (isolated molecules, 298.15 K, some bonds left out, ±2 kJ/mol)

COCC(C)N=O:

bond: radicals formed | enthalpy of homolysis (kJ/mol)
C-H: [CH2]C(COC)N=O + hydrogen atom, [H] | 418.6
C-H: [CH2]OCC(C)N=O + hydrogen atom, [H] | 404.8
C-H: CO[CH]C(C)N=O + hydrogen atom, [H] | 385.5
C-O: methyl radical, [CH3] + CC(C[O])N=O | 353.9
C-H: COC[C](C)N=O + hydrogen atom, [H] | 285.0
C-C: COC[CH]N=O + methyl radical, [CH3] | 254.8
C-C: [CH2]OC + C[CH]N=O | 233.6
C-N: C[CH]COC + [N]=O | 169.5

COCC(CC#N)N=O:

C-C: [CH2]C(COC)N=O + [C]#N | 489.3
C-H: [CH2]OCC(CC#N)N=O + hydrogen atom, [H] | 400.4
C-H: COCC([CH]C#N)N=O + hydrogen atom, [H] | 384.7
C-H: CO[CH]C(CC#N)N=O + hydrogen atom, [H] | 381.7
C-O: methyl radical, [CH3] + N#CCC(C[O])N=O | 349.6
C-H: COC[C](CC#N)N=O + hydrogen atom, [H] | 288.4
C-C: [CH2]OC + N#CC[CH]N=O | 240.0
C-C: COC[CH]N=O + [CH2]C#N | 216.9
C-N: COC[CH]CC#N + [N]=O | 162.4

COCC(N=O)B(O)O:

B-O: COCC([B]O)N=O + hydroxyl radical, [OH] | 617.8
C-H: [CH2]OCC(N=O)B(O)O + hydrogen atom, [H] | 403.9
C-O: methoxy radical, C[O] + [CH2]C(N=O)B(O)O | 359.0
C-O: methyl radical, [CH3] + [O]CC(N=O)B(O)O | 354.0
C-B: COC[CH]N=O + O[B]O | 311.6
C-H: COC[C](N=O)B(O)O + hydrogen atom, [H] | 272.0
C-C: [CH2]OC + O=N[CH]B(O)O | 215.8
C-N: COC[CH]B(O)O + [N]=O | 136.7

COCC(N=O)P(C)C:

C-H: [CH2]P(C)C(COC)N=O + hydrogen atom, [H] | 408.2
C-H: [CH2]OCC(N=O)P(C)C + hydrogen atom, [H] | 404.5
C-H: CO[CH]C(N=O)P(C)C + hydrogen atom, [H] | 392.1
C-O: methyl radical, [CH3] + CP(C)C(C[O])N=O | 354.6
C-O: methoxy radical, C[O] + [CH2]C(N=O)P(C)C | 351.5
C-P: COCC(N=O)[P]C + methyl radical, [CH3] | 311.1
C-H: COC[C](N=O)P(C)C + hydrogen atom, [H] | 284.5
C-C: [CH2]OC + CP(C)[CH]N=O | 229.2
C-P: COC[CH]N=O + C[P]C | 183.5
C-N: COC[CH]P(C)C + [N]=O | 154.0

COCC(N=O)[N+](=O)[O-]:

C-H: [CH2]OCC(N=O)[N+](=O)[O-] + hydrogen atom, [H] | 406.4
C-O: methyl radical, [CH3] + [O]CC(N=O)[N+](=O)[O-] | 358.2
C-H: COC[C](N=O)[N+](=O)[O-] + hydrogen atom, [H] | 297.5
C-C: [CH2]OC + O=N[CH][N+](=O)[O-] | 240.2
C-N: COC[CH][N+](=O)[O-] + [N]=O | 142.2
C-N: COC[CH]N=O + O=[N+][O-] | 105.8

COCCC(F)N=O:

C-H: COC[CH]C(F)N=O + hydrogen atom, [H] | 414.8
C-H: [CH2]OCCC(F)N=O + hydrogen atom, [H] | 401.2
C-H: CO[CH]CC(F)N=O + hydrogen atom, [H] | 393.2
C-O: methoxy radical, C[O] + [CH2]CC(F)N=O | 360.6
C-C: [CH2]OC + [CH2]C(F)N=O | 358.6
C-O: methyl radical, [CH3] + [O]CCC(F)N=O | 350.6
C-F: COCC[CH]N=O + fluorine atom, [F] | 346.3
C-H: COCC[C](F)N=O + hydrogen atom, [H] | 300.3
C-C: [CH2]COC + O=N[CH]F | 273.3
C-N: COCC[CH]F + [N]=O | 169.7

COCCCN=O:

C-H: COC[CH]CN=O + hydrogen atom, [H] | 416.6
C-H: [CH2]OCCCN=O + hydrogen atom, [H] | 402.7
C-H: CO[CH]CCN=O + hydrogen atom, [H] | 398.5
C-O: methoxy radical, C[O] + [CH2]CCN=O | 360.7
C-C: [CH2]OC + [CH2]CN=O | 358.2
C-O: methyl radical, [CH3] + [O]CCCN=O | 352.5
C-H: COCC[CH]N=O + hydrogen atom, [H] | 288.2
C-C: [CH2]COC + [CH2]N=O | 255.3
C-N: [CH2]CCOC + [N]=O | 168.9

COCCN=O:

C-H: [CH2]OCCN=O + hydrogen atom, [H] | 404.5
C-O: methyl radical, [CH3] + [O]CCN=O | 357.4
C-O: methoxy radical, C[O] + [CH2]CN=O | 351.8
C-H: COC[CH]N=O + hydrogen atom, [H] | 292.4
C-C: [CH2]OC + [CH2]N=O | 237.3
C-N: [CH2]COC + [N]=O | 167.9